## Tautomers (computed, isolated molecules, 298.15 K, from a machine-learned potential, ±0.4 kcal/mol)

tautomer A: tautomer B, ΔH (A to B) (kcal/mol), ΔG (A to B) (kcal/mol), B at equilibrium (%)
N#CCC=CC(=O)CN: N#CCC=CC(O)C=N, 8.1, 9.3, <1
N#CCC=CC(=O)CN: N#CC=CC=C(O)CN, 0.8, 2.0, 3
N#CCC=CC(=O)CN: N#CC=CCC(O)C=N, 5.9, 7.0, <1
N#CCC=CC(=O)CN: N#CC=CCC(O)=CN, 6.9, 8.0, <1
NCC(=O)C=CCBr: NC=C(O)C=CCBr, 3.1, 3.9, <1
NCC(=O)C=CCBr: N=CC(O)C=CCBr, 8.6, 9.6, <1
NCC(=O)C=CCC=O: NCC(=O)C=CC=CO, 2.9, 2.8, <1
NCC(=O)C=CCC=O: N=CC(O)C=CC=CO, 12.6, 13.7, <1
NCC(=O)C=CCC=O: NC=C(O)CC=CC=O, 5.2, 6.8, <1
NCC(=O)C=CCC=O: NCC(O)=CC=CC=O, 2.0, 3.0, <1
NCC(=O)C=CCCO: NC=C(O)CC=CCO, 9.8, 9.2, <1
NCC(=O)C=CCCO: N=CC(O)CC=CCO, 10.2, 9.8, <1
NCC(=O)C=CCCO: N=CC(O)C=CCCO, 10.5, 9.9, <1
NCC(=O)C=CCCO: NC=C(O)C=CCCO, 6.0, 5.5, <1
NCC(=O)C=CCS: NC=C(O)C=CCS, 4.3, 5.0, <1
NCC(=O)C=CCS: N=CC(O)C=CCS, 10.3, 11.1, <1
NCC=CC(=O)CCN: NCC=CC(O)=CCN, 5.7, 6.2, <1